## Bond dissociation enthalpies of C#CC1CCNC1, calculated (gas phase, 298.15 K, ±0.4 kcal/mol)

bond,radicals formed,bond dissociation enthalpy (kcal/mol)
C-H,C#C[C]1CCNC1 + hydrogen atom ([H]),85.8
C-H,C#CC1C[CH]NC1 + hydrogen atom ([H]),90.9
C-H,C#CC1[CH]NCC1 + hydrogen atom ([H]),91.7
N-H,C#CC1CC[N]C1 + hydrogen atom ([H]),91.9
C-H,C#CC1[CH]CNC1 + hydrogen atom ([H]),98.5
C-C,[C]#C + [CH]1CCNC1,122.7
C-H,[C]#CC1CCNC1 + hydrogen atom ([H]),132.9